# Calculated enthalpies of isomers (gas phase, 298.15 K, ±0.19 kcal/mol)

## C7H9NS2

| isomer | enthalpy above the lowest of these (kcal/mol) |
| --- | --- |
| C=C[C@]1(S)C[C@]1(C#N)SC | 0.0 |
| C=C[C@]1(S)C[C@@]1(C#N)SC | 0.6 |

## C8H15N

| isomer | enthalpy above the lowest of these (kcal/mol) |
| --- | --- |
| C1CC[C@H]2NCC[C@H]2C1 | 0.0 |
| C1CC[C@H]2NCC[C@@H]2C1 | 0.4 |

## C4H7NO

| isomer | enthalpy above the lowest of these (kcal/mol) |
| --- | --- |
| C=CC/C=N/O | 0.0 |
| C=CC/C=N\O | 0.4 |